Bond dissociation enthalpy by substituent (computed, gas phase, 298.15 K, ±0.5 kcal/mol):

substituent	molecule	product	bond dissociation enthalpy (kcal/mol)
acetamido	CCC(Br)NC(C)=O	[CH2]CC(Br)NC(C)=O + [H]	101.3
amino	CCC(N)Br	[CH2]CC(N)Br + [H]	101.5
4-methoxyphenyl	CCC(Br)c1ccc(OC)cc1	[CH2]CC(Br)c1ccc(OC)cc1 + [H]	101.6
methoxycarbonyl	CCC(Br)C(=O)OC	[CH2]CC(Br)C(=O)OC + [H]	101.6
carboxy	CCC(Br)C(=O)O	[CH2]CC(Br)C(=O)O + [H]	101.6
hydroxy	CCC(O)Br	[CH2]CC(O)Br + [H]	101.6
methoxy	CCC(Br)OC	[CH2]CC(Br)OC + [H]	101.7
2-oxopropyl	CCC(Br)CC(C)=O	[CH2]CC(Br)CC(C)=O + [H]	101.7
tert-butyl	CCC(Br)C(C)(C)C	[CH2]CC(Br)C(C)(C)C + [H]	101.7
ethyl	CCC(Br)CC	[CH2]CC(Br)CC + [H]	101.8
phenoxy	CCC(Br)Oc1ccccc1	[CH2]CC(Br)Oc1ccccc1 + [H]	101.8
4-fluorophenyl	CCC(Br)c1ccc(F)cc1	[CH2]CC(Br)c1ccc(F)cc1 + [H]	101.8
2-hydroxyethyl	CCC(Br)CCO	[CH2]CC(Br)CCO + [H]	101.9
chloromethyl	CCC(Br)CCl	[CH2]CC(Br)CCl + [H]	101.9
fluoromethyl	CCC(Br)CF	[CH2]CC(Br)CF + [H]	101.9
4-cyanophenyl	CCC(Br)c1ccc(C#N)cc1	[CH2]CC(Br)c1ccc(C#N)cc1 + [H]	101.9
fluoro	CCC(F)Br	[CH2]CC(F)Br + [H]	101.9
bromo	CCC(Br)Br	[CH2]CC(Br)Br + [H]	102.1
cyano	CCC(Br)C#N	[CH2]CC(Br)C#N + [H]	102.1
acetoxy	CCC(Br)OC(C)=O	[CH2]CC(Br)OC(C)=O + [H]	102.1

substituent	molecule	product	bond dissociation enthalpy (kcal/mol)
ethyl	CCCCCCCSC	[CH2]CCCCC + [CH2]SC	80.8
cyclopropyl	CSCCCCCC1CC1	[CH2]SC + [CH2]CCCC1CC1	81.0
bromo	CSCCCCCBr	[CH2]SC + [CH2]CCCBr	81.3
methyl	CCCCCCSC	[CH2]CCCC + [CH2]SC	81.3
isopropyl	CSCCCCCC(C)C	[CH2]SC + [CH2]CCCC(C)C	81.3
acetoxy	CSCCCCCOC(C)=O	[CH2]SC + [CH2]CCCOC(C)=O	81.4
amino	CSCCCCCN	[CH2]SC + [CH2]CCCN	81.4
tert-butyl	CSCCCCCC(C)(C)C	[CH2]SC + [CH2]CCCC(C)(C)C	81.4
fluoro	CSCCCCCF	[CH2]SC + [CH2]CCCF	81.4
aminomethyl	CSCCCCCCN	[CH2]SC + [CH2]CCCCN	81.5
acetyl	CSCCCCCC(C)=O	[CH2]SC + [CH2]CCCC(C)=O	81.5
trifluoromethyl	CSCCCCCC(F)(F)F	[CH2]SC + [CH2]CCCC(F)(F)F	81.5
ethynyl	C#CCCCCCSC	C#CCCC[CH2] + [CH2]SC	81.5
carboxy	CSCCCCCC(=O)O	[CH2]SC + [CH2]CCCC(=O)O	81.5
methylthio	CSCCCCCSC	[CH2]SC + [CH2]CCCSC	81.5
dimethylamino	CSCCCCCN(C)C	[CH2]SC + [CH2]CCCN(C)C	81.5
formyl	CSCCCCCC=O	[CH2]SC + [CH2]CCCC=O	81.6
nitro	CSCCCCC[N+](=O)[O-]	[CH2]SC + [CH2]CCC[N+](=O)[O-]	81.7
methylsulfonyl	CSCCCCCS(C)(=O)=O	[CH2]SC + [CH2]CCCS(C)(=O)=O	81.9
carbamoyl	CSCCCCCC(N)=O	[CH2]SC + [CH2]CCCC(N)=O	82.0

substituent	molecule	product	bond dissociation enthalpy (kcal/mol)
4-methylphenyl	Cc1ccc(CC(=O)CC2CCC2)cc1	[CH2]c1ccc(C)cc1 + O=[C]CC1CCC1	71.8
methoxy	COCC(=O)CC1CCC1	[CH2]OC + O=[C]CC1CCC1	78.9
carbamoyl	NC(=O)CC(=O)CC1CCC1	[CH2]C(N)=O + O=[C]CC1CCC1	81.4
hydroxy	O=C(CO)CC1CCC1	O=[C]CC1CCC1 + [CH2]O	82.4
H	CC(=O)CC1CCC1	[CH3] + O=[C]CC1CCC1	84.2
difluoromethyl	O=C(CC(F)F)CC1CCC1	O=[C]CC1CCC1 + [CH2]C(F)F	84.8